**Conformers (calculated, isolated molecules, atoms numbered as in the SMILES, hydrogens last, ±0.4 kJ/mol)**

O=C(CC(=O)c1nnc(C(F)(F)S)[nH]1)N[C@@H]1C[C@H]2CCN[C@H]21

{"conformer": "1", "shape": "O1-C2-C3-C4 -96°; C2-C3-C4-O5 102°; C3-C4-C6-N7 -1°; N8-C9-C10-F11 148°; C9-C10-S13-H25 -28°; hydrogen bond N15-H···N7 2.18 Å", "energy_above_the_lowest_kj_per_mol": 0.0}
{"conformer": "2", "shape": "O1-C2-C3-C4 105°; C2-C3-C4-O5 -100°; C3-C4-C6-N7 -2°; N8-C9-C10-F11 111°; C9-C10-S13-H25 -179°; hydrogen bond N15-H···N7 2.16 Å", "energy_above_the_lowest_kj_per_mol": 2.9}
{"conformer": "3", "shape": "O1-C2-C3-C4 -43°; C2-C3-C4-O5 118°; C3-C4-C6-N7 -9°; N8-C9-C10-F11 99°; C9-C10-S13-H25 27°", "energy_above_the_lowest_kj_per_mol": 4.7}
{"conformer": "4", "shape": "O1-C2-C3-C4 -156°; C2-C3-C4-O5 -28°; C3-C4-C6-N7 -2°; N8-C9-C10-F11 149°; C9-C10-S13-H25 -27°; hydrogen bond N15-H···O5 2.01 Å", "energy_above_the_lowest_kj_per_mol": 6.4}
{"conformer": "5", "shape": "O1-C2-C3-C4 -98°; C2-C3-C4-O5 101°; C3-C4-C6-N7 -4°; N8-C9-C10-F11 -118°; C9-C10-S13-H25 178°; hydrogen bond N15-H···N7 2.16 Å", "energy_above_the_lowest_kj_per_mol": 7.5}

O=C(CC(=O)c1nnon1)O[C@@H]1CCSCS1

{"conformer": "1", "shape": "O1-C2-C3-C4 160°; C2-C3-C4-O5 120°; C3-C4-C6-N7 176°; O1-C2-O11-C12 0°; C2-O11-C12-C13 -139°; O11 on C12 equatorial", "energy_above_the_lowest_kj_per_mol": 0.0}
{"conformer": "2", "shape": "O1-C2-C3-C4 161°; C2-C3-C4-O5 118°; C3-C4-C6-N7 0°; O1-C2-O11-C12 -3°; C2-O11-C12-C13 -80°", "energy_above_the_lowest_kj_per_mol": 3.3}
{"conformer": "3", "shape": "O1-C2-C3-C4 160°; C2-C3-C4-O5 118°; C3-C4-C6-N7 177°; O1-C2-O11-C12 -2°; C2-O11-C12-C13 -85°", "energy_above_the_lowest_kj_per_mol": 5.1}
{"conformer": "4", "shape": "O1-C2-C3-C4 -164°; C2-C3-C4-O5 -122°; C3-C4-C6-N7 7°; O1-C2-O11-C12 8°; C2-O11-C12-C13 -92°", "energy_above_the_lowest_kj_per_mol": 5.1}
{"conformer": "5", "shape": "O1-C2-C3-C4 11°; C2-C3-C4-O5 -118°; C3-C4-C6-N7 8°; O1-C2-O11-C12 1°; C2-O11-C12-C13 -84°", "energy_above_the_lowest_kj_per_mol": 6.0}

O=C(CC(=O)c1onnc1F)Nc1ccc[nH]1

{"conformer": "1", "shape": "O1-C2-C3-C4 -178°; C2-C3-C4-O5 -2°; C3-C4-C6-O7 0°; O1-C2-N12-C13 0°; C2-N12-C13-C14 -180°; hydrogen bond N12-H···O5 1.91 Å; hydrogen bond N17-H···O1 2.04 Å", "energy_above_the_lowest_kj_per_mol": 0.0}
{"conformer": "2", "shape": "O1-C2-C3-C4 -179°; C2-C3-C4-O5 0°; C3-C4-C6-O7 -180°; O1-C2-N12-C13 0°; C2-N12-C13-C14 180°; hydrogen bond N12-H···O5 1.90 Å; hydrogen bond N17-H···O1 2.05 Å", "energy_above_the_lowest_kj_per_mol": 2.6}
{"conformer": "3", "shape": "O1-C2-C3-C4 12°; C2-C3-C4-O5 -115°; C3-C4-C6-O7 7°; O1-C2-N12-C13 2°; C2-N12-C13-C14 176°; hydrogen bond N17-H···O1 2.05 Å", "energy_above_the_lowest_kj_per_mol": 7.0}

O=C(C[C@@H](CC1CCCCC1)c1nccnn1)[C@@H]1CCCNCC1

{"conformer": "1", "shape": "O1-C2-C3-C4 -14°; C2-C3-C4-C5 -178°; C3-C4-C5-C6 -177°; C4-C5-C6-C7 60°; C3-C4-C12-N13 145°; C5 on C6 axial", "energy_above_the_lowest_kj_per_mol": 0.0}
{"conformer": "2", "shape": "O1-C2-C3-C4 -14°; C2-C3-C4-C5 172°; C3-C4-C5-C6 85°; C4-C5-C6-C7 -60°; C3-C4-C12-N13 161°; C5 on C6 axial", "energy_above_the_lowest_kj_per_mol": 8.0}
{"conformer": "3", "shape": "O1-C2-C3-C4 10°; C2-C3-C4-C5 -74°; C3-C4-C5-C6 -154°; C4-C5-C6-C7 -158°; C3-C4-C12-N13 -139°; C5 on C6 axial", "energy_above_the_lowest_kj_per_mol": 9.8}
{"conformer": "4", "shape": "O1-C2-C3-C4 20°; C2-C3-C4-C5 71°; C3-C4-C5-C6 -178°; C4-C5-C6-C7 -179°; C3-C4-C12-N13 122°", "energy_above_the_lowest_kj_per_mol": 21.2}